Calculated bond dissociation enthalpy by substituent (gas phase, 298.15 K, ±2 kJ/mol)

| substituent | molecule | product | bond dissociation enthalpy (kJ/mol) |
| --- | --- | --- | --- |
| H | O=C(OCS)c1ccccc1 | O=C(OCS)c1[c]cccc1 + [H] | 476 |
| aminomethyl | NCc1cccc(C(=O)OCS)c1 | NCc1cc[c]c(C(=O)OCS)c1 + [H] | 477 |
| methoxycarbonyl | COC(=O)c1cccc(C(=O)OCS)c1 | COC(=O)c1cc[c]c(C(=O)OCS)c1 + [H] | 477 |
| isopropyl | CC(C)c1cccc(C(=O)OCS)c1 | CC(C)c1cc[c]c(C(=O)OCS)c1 + [H] | 477 |
| methyl | Cc1cccc(C(=O)OCS)c1 | Cc1cc[c]c(C(=O)OCS)c1 + [H] | 477 |
| cyclopropyl | O=C(OCS)c1cccc(C2CC2)c1 | O=C(OCS)c1[c]ccc(C2CC2)c1 + [H] | 478 |
| chloro | O=C(OCS)c1cccc(Cl)c1 | O=C(OCS)c1[c]ccc(Cl)c1 + [H] | 479 |
| methylthio | CSc1cccc(C(=O)OCS)c1 | CSc1cc[c]c(C(=O)OCS)c1 + [H] | 483 |